## Deprotonation enthalpies (calculated, isolated molecules, 298.15 K, ±0.6 kcal/mol)

### CN(C)c1ccc2c(C=O)c[nH]c2c1

| ion formed | atom | deprotonation enthalpy (kcal/mol) |
| --- | --- | --- |
| CN(C)c1ccc2c(C=O)c[n-]c2c1 | N | 336.2 |

### CN(C)c1ccc2c(CN)c[nH]c2c1

| ion formed | atom | deprotonation enthalpy (kcal/mol) |
| --- | --- | --- |
| CN(C)c1ccc2c(CN)c[n-]c2c1 | N | 347.7 |
| CN(C)c1ccc2c(C[NH-])c[nH]c2c1 | N | 394.8 |